Bonds broken and formed (calculated, gas phase, 298.15 K, bond dissociation enthalpies in kJ/mol, ±2 kJ/mol):

N#Cc1cccc(C(=O)NCC=O)c1 + ammonia, N → N#Cc1cccc(C(=O)NCC(N)=O)c1 + hydrogen, [H][H]: ΔH -29.2 kJ/mol
  broken: C-H in N#Cc1cccc(C(=O)NCC=O)c1 385.3, N-H in ammonia, N 448.6
  formed: C-N in N#Cc1cccc(C(=O)NCC(N)=O)c1 427.7, H-H in hydrogen, [H][H] 435.4

N#Cc1cccc(C(=O)NCF)c1 + hydrogen, [H][H] → hydrogen cyanide, C#N + O=C(NCF)c1ccccc1: ΔH -10.3 kJ/mol
  broken: C-C in N#Cc1cccc(C(=O)NCF)c1 555.3, H-H in hydrogen, [H][H] 435.4
  formed: C-H in hydrogen cyanide, C#N 528.3, C-H in O=C(NCF)c1ccccc1 472.7

N#Cc1cccc(C(=O)NCN)c1 + hydrogen, [H][H] → NCN + N#Cc1cccc(C=O)c1: ΔH 43.6 kJ/mol
  broken: N-C in N#Cc1cccc(C(=O)NCN)c1 408.5, H-H in hydrogen, [H][H] 435.4
  formed: N-H in NCN 417.7, C-H in N#Cc1cccc(C=O)c1 382.6

NC(=O)CNC(=O)c1cccc(Br)c1 + methane, C → Cc1cccc(C(=O)NCC(N)=O)c1 + hydrogen bromide, Br: ΔH -19.0 kJ/mol
  broken: C-Br in NC(=O)CNC(=O)c1cccc(Br)c1 341.9, C-H in methane, C 438.0
  formed: C-C in Cc1cccc(C(=O)NCC(N)=O)c1 434.2, Br-H in hydrogen bromide, Br 364.7